**Calculated conformers of S[C@H]1CC[C@@H](Cc2ccccc2)CC1 (gas phase, atoms numbered as in the SMILES, hydrogens last, machine-learned potential, ±0.4 kJ/mol)**

conformer: shape | ΔE (kJ/mol)
1: H15-S1-C2-C3 176°; C4-C5-C6-C7 -64°; C5-C6-C7-C8 -75°; S1 on C2 axial; C6 on C5 equatorial | 0.00
2: H15-S1-C2-C3 63°; C4-C5-C6-C7 -63°; C5-C6-C7-C8 105°; S1 on C2 axial; C6 on C5 equatorial | 0.08
3: H15-S1-C2-C3 -62°; C4-C5-C6-C7 -63°; C5-C6-C7-C8 -74°; S1 on C2 axial; C6 on C5 equatorial | 0.22
4: H15-S1-C2-C3 65°; C4-C5-C6-C7 62°; C5-C6-C7-C8 90°; S1 on C2 axial; C6 on C5 equatorial | 3.90
5: H15-S1-C2-C3 173°; C4-C5-C6-C7 -66°; C5-C6-C7-C8 104° | 21.69